Computed enthalpies of homolysis (gas phase, 298.15 K, ±0.5 kcal/mol)

C=CS(=O)(=O)CCCN

| bond | radicals formed | enthalpy of homolysis (kcal/mol) |
| --- | --- | --- |
| C-S | C=C[S](=O)=O + [CH2]CCN | 73.2 |
| C-S | [CH]=C + NCCC[S](=O)=O | 78.9 |
| C-C | [CH2]CS(=O)(=O)C=C + [CH2]N | 82.7 |
| C-N | [CH2]CCS(=O)(=O)C=C + [NH2] | 86.8 |
| C-H | C=CS(=O)(=O)CC[CH]N + [H] | 92.9 |
| C-C | [CH2]S(=O)(=O)C=C + [CH2]CN | 93.8 |
| C-H | C=CS(=O)(=O)[CH]CCN + [H] | 98.6 |
| C-H | C=CS(=O)(=O)C[CH]CN + [H] | 98.7 |
| N-H | C=CS(=O)(=O)CCC[NH] + [H] | 99.9 |
| C-H | [CH]=CS(=O)(=O)CCCN + [H] | 111.0 |
| C-H | C=[C]S(=O)(=O)CCCN + [H] | 111.3 |

C=CS(=O)(=O)CCCl

| bond | radicals formed | enthalpy of homolysis (kcal/mol) |
| --- | --- | --- |
| C-S | C=C[S](=O)=O + [CH2]CCl | 69.8 |
| C-S | [CH]=C + O=[S](=O)CCCl | 79.7 |
| C-Cl | [CH2]CS(=O)(=O)C=C + [Cl] | 82.3 |
| C-C | [CH2]S(=O)(=O)C=C + [CH2]Cl | 89.8 |
| C-H | C=CS(=O)(=O)C[CH]Cl + [H] | 96.2 |
| C-H | C=CS(=O)(=O)[CH]CCl + [H] | 100.1 |
| C-H | [CH]=CS(=O)(=O)CCCl + [H] | 111.4 |
| C-H | C=[C]S(=O)(=O)CCCl + [H] | 111.5 |